Computed enthalpies of isomers (isolated molecules, 298.15 K)

**C6H8O4 (±0.009 eV)**

| isomer | relative enthalpy (eV) |
| --- | --- |
| CC(=O)O[C@H](O)/C=C/C=O | 0.000 |
| CC(=O)O[C@H](O)/C=C\C=O | 0.118 |

**C5H5FO3 (±0.008 eV)**

| isomer | relative enthalpy (eV) |
| --- | --- |
| O=C[C@H](O)/C=C/C(=O)F | 0.000 |
| O=C[C@H](O)/C=C\C(=O)F | 0.015 |

**C12H12N6OS2 (±0.013 eV)**

| isomer | relative enthalpy (eV) |
| --- | --- |
| O=C(N[C@H]1CSC[C@H]1/N=N/c1ccccc1)c1nnsn1 | 0.000 |
| O=C(N[C@H]1CSC[C@@H]1/N=N/c1ccccc1)c1nnsn1 | 0.009 |

**C12H8N2O (±0.011 eV)**

| isomer | relative enthalpy (eV) |
| --- | --- |
| N#C/C=C/C(=O)Cc1ccc(C#N)cc1 | 0.000 |
| N#C/C=C\C(=O)Cc1ccc(C#N)cc1 | 0.046 |

**C14H21F2N (±0.012 eV)**

| isomer | relative enthalpy (eV) |
| --- | --- |
| N#C[C@H]1CCC[C@@]2(C(F)F)CCCCCC[C@H]12 | 0.000 |
| N#C[C@H]1CCC[C@@]2(C(F)F)CCCCCC[C@@H]12 | 0.063 |
| N#C[C@H]1CCC[C@]2(C(F)F)CCCCCC[C@@H]12 | 0.120 |
| N#C[C@H]1CCC[C@]2(C(F)F)CCCCCC[C@H]12 | 0.203 |

**C17H16N2OS2 (±0.04 eV)**

| isomer | relative enthalpy (eV) |
| --- | --- |
| CSc1nc2cc(C(C)(C)C(=O)c3cccnc3)ccc2s1 | 0.000 |
| N[C@]1(CCc2ccc3ccccc3c2)c2ncoc2S[C@@H]1S | 0.677 |
| O=C(Cc1ccn(C#Cc2ccccc2)n1)[C@H]1CCSCS1 | 2.865 |

**C12H18N2O (±0.03 eV)**

| isomer | relative enthalpy (eV) |
| --- | --- |
| CC(=O)CC(C)(C)c1ccnc(CN)c1 | 0.000 |
| c1nc(CC[C@H]2CC[C@H]3CCN[C@@H]23)co1 | 0.483 |
| CC(=O)Nc1c[nH]cc1CCCC1CC1 | 0.588 |
| c1cncc(NC[C@H]2CCCOCC2)c1 | 0.844 |
| C#CCC(=O)N[C@H]1CC[C@H]2CCNC[C@H]21 | 1.258 |
| CCN1CC[C@H](C=O)C[C@]2(C#N)CC[C@H]12 | 1.405 |
| CC(C)[C@H]1c2nonc2C[C@H]2CCC[C@@H]21 | 1.733 |
| CCc1ccnn1/C=C\OCCC1CC1 | 2.475 |

**C5H4FNO (±0.016 eV)**

| isomer | relative enthalpy (eV) |
| --- | --- |
| Oc1ccnc(F)c1 | 0.000 |
| Oc1ncccc1F | 0.098 |
| Oc1cccnc1F | 0.106 |
| C=Cc1coc(F)n1 | 1.149 |
| C=Cc1nc(F)co1 | 1.191 |
| C=Cc1cc(F)no1 | 2.214 |
| C=Cc1cc(F)on1 | 2.253 |